Geometry (calculated, gas phase, Å, at the energy minimum)

**CSC/C=C/S, C4H8S2**

14
CSC/C=C/S
H -1.083 0.799 1.220
H 2.494 1.270 -1.846
H 0.100 0.998 -1.629
S 2.874 1.253 -0.563
H 1.295 0.962 1.197
C -1.188 0.720 0.137
H -1.930 1.451 -0.185
H -0.988 -2.985 0.276
C 0.118 0.944 -0.546
H 0.295 -1.780 0.054
C 1.275 1.028 0.116
H -0.656 -1.810 1.560
S -1.921 -0.890 -0.273
C -0.688 -1.960 0.483

Rotational constants (GHz): 5.683, 0.902, 0.828

**CSC/C=C\S, C4H8S2**

14
CSC/C=C\S
H -0.556 -2.574 -0.018
H -1.509 0.768 0.482
H 1.579 0.503 -0.001
S -0.062 1.879 -1.092
H -0.360 1.853 1.302
C 0.042 -1.680 0.083
H 0.258 -2.518 2.230
C 0.211 -0.853 -0.953
H 1.685 0.466 -1.759
H -1.749 2.524 0.424
C 0.994 0.414 -0.917
C -1.005 1.731 0.434
S 0.757 -1.415 1.670
H -0.284 -1.097 -1.884

Rotational constants (GHz): 4.270, 1.237, 1.089

**NCc1ccc2nc(-c3ccccc3)[nH]c2c1, C14H13N3**

30
NCc1ccc2nc(-c3ccccc3)[nH]c2c1
N 0.594 0.545 0.015
C 0.263 0.106 -1.245
H 3.774 2.163 -3.474
C 1.074 0.652 -4.855
H -0.510 -0.290 -3.735
H -2.767 -2.226 0.078
C -1.116 -0.839 0.090
C -2.272 -1.520 2.055
C -1.443 -0.707 2.854
H -3.044 -2.103 2.540
C -0.429 0.045 2.277
C -1.692 -0.638 4.341
C 0.426 0.249 -3.697
C -2.127 -1.597 0.680
H 1.286 1.235 0.238
C 2.279 1.347 -4.781
H 0.212 0.657 2.895
H 0.639 0.426 -5.818
H -2.221 -1.547 4.644
H -0.656 -0.274 6.064
H -2.359 0.200 4.553
C 2.189 1.229 -2.377
H 0.149 -1.214 5.010
C -0.287 -0.042 0.896
H 2.781 1.661 -5.684
H 2.649 1.440 -1.421
C 0.977 0.539 -2.446
C 2.835 1.632 -3.540
N -0.750 -0.727 -1.239
N -0.454 -0.404 5.083

Rotational constants (GHz): 1.649, 0.204, 0.182

**CN(C[N+](=O)[O-])c1ccco1, C6H8N2O3**

19
CN(C[N+](=O)[O-])c1ccco1
N -0.318 0.349 0.829
C 0.410 1.167 -1.431
C -0.896 -0.272 -2.543
O -1.062 -0.505 -1.197
O 0.128 -2.990 1.964
H -0.874 -0.713 2.509
C -0.263 0.377 -0.555
H 0.304 1.123 -3.684
N 0.413 -1.940 1.415
H 0.503 2.229 1.155
C -0.680 -0.856 1.450
H -1.531 -1.328 0.971
H 0.447 1.175 2.569
C 0.641 1.207 1.500
H 1.670 0.896 1.309
H -1.459 -0.910 -3.195
O 1.464 -1.678 0.860
C -0.018 0.735 -2.734
H 1.122 1.935 -1.194

Rotational constants (GHz): 2.058, 0.817, 0.699

**Cc1nc(Cc2ccccc2)cs1, C11H11NS**

24
Cc1nc(Cc2ccccc2)cs1
C -1.488 -3.397 1.243
H -1.772 -4.237 1.861
N 0.829 2.124 -1.100
H 0.981 -2.380 -0.844
H 0.341 -4.298 0.572
S 1.630 2.345 1.316
H -3.237 -2.247 1.720
C -1.948 -1.202 0.362
H 1.739 5.039 -0.093
C -0.761 -1.226 -0.370
C 0.756 0.935 0.882
H -2.591 -0.333 0.300
H 0.263 -0.371 -2.045
H -1.235 0.435 -1.637
C 0.058 -2.351 -0.281
C -0.354 -0.045 -1.205
H 1.743 4.428 -1.757
H 3.155 4.194 -0.716
C 1.481 2.924 -0.308
C -0.302 -3.431 0.519
C 2.066 4.227 -0.740
C -2.311 -2.278 1.163
C 0.414 0.989 -0.435
H 0.542 0.156 1.593

Rotational constants (GHz): 2.034, 0.339, 0.325

**C=CCSC#N, C4H5NS**

11
C=CCSC#N
N -1.599 1.617 1.803
H -0.921 -1.272 -0.184
C -0.952 0.654 1.873
C 0.816 -0.068 -0.563
H 0.615 -2.080 0.178
C 0.204 0.764 -1.403
S -0.019 -0.748 1.982
H -0.860 0.695 -1.584
H 0.750 1.537 -1.923
C 0.089 -1.125 0.191
H 1.877 0.026 -0.369

Rotational constants (GHz): 4.017, 2.446, 1.630